Geometry and vibrations, computed (gas phase, Å, at the energy minimum)

**C=C[C@H](SC)S/C=C\Br, C6H9BrS2**

18
C=C[C@H](SC)S/C=C\Br
C -0.967 -1.412 -2.046
C -0.682 -1.656 -0.768
C -0.781 -0.674 0.359
S -1.545 0.879 -0.158
C -1.632 1.698 1.439
S 0.849 -0.484 1.172
C 1.748 0.200 -0.151
C 3.033 0.542 -0.089
Br 4.058 0.317 1.469
H -1.331 -0.451 -2.382
H -0.848 -2.186 -2.789
H -0.312 -2.630 -0.472
H -1.386 -1.103 1.161
H -0.637 1.824 1.857
H -2.260 1.135 2.128
H -2.081 2.672 1.262
H 1.200 0.359 -1.072
H 3.571 0.969 -0.919

Frequencies (harmonic, cm-1): 18, 59, 69, 91, 106, 146, 168, 197, 248, 314, 356, 406, 502, 527, 563, 646, 655, 741, 747, 793, 831, 885, 942, 954, 982, 1004, 1014, 1097, 1168, 1214, 1262, 1303, 1327, 1357, 1454, 1471, 1492, 1614, 1684, 3044, 3049, 3136, 3152, 3153, 3169, 3174, 3240, 3245
Zero-point energy: 351.5 kJ/mol
Entropy at 298.15 K (vibrations below 60 cm^-1 counted as 60): 464.1 J/(mol K)
Rotational constants (GHz): 1.597, 0.361, 0.325

**O=C(O)CC[C@H](F)S, C4H7FO2S**

15
O=C(O)CC[C@H](F)S
O -2.035 -0.001 0.330
C -1.274 -0.689 0.960
O -1.680 -1.761 1.666
C 0.210 -0.481 1.079
C 0.711 0.696 0.257
C 0.617 0.439 -1.233
F 1.307 -0.733 -1.528
S 1.330 1.829 -2.122
H -2.635 -1.826 1.540
H 0.432 -0.333 2.137
H 0.706 -1.407 0.789
H 1.753 0.893 0.509
H 0.130 1.588 0.485
H -0.411 0.288 -1.549
H 0.838 1.497 -3.319

Frequencies (harmonic, cm-1): 45, 48, 103, 210, 235, 251, 296, 381, 455, 507, 525, 631, 655, 763, 816, 888, 902, 952, 1022, 1086, 1127, 1179, 1223, 1253, 1311, 1329, 1364, 1410, 1433, 1468, 1476, 1813, 2715, 3061, 3070, 3111, 3122, 3135, 3772
Zero-point energy: 293.9 kJ/mol
Entropy at 298.15 K (vibrations below 60 cm^-1 counted as 60): 395.3 J/(mol K)
Rotational constants (GHz): 3.804, 0.801, 0.758

**C=CCC/C(=N/CCN)OC, C8H16N2O**

27
C=CCC/C(=N/CCN)OC
C -2.884 3.043 -0.781
C -1.719 2.537 -1.184
C -1.179 1.211 -0.750
C 0.120 1.376 0.030
C 0.721 0.066 0.455
N 0.188 -1.040 0.152
C 0.848 -2.258 0.609
C 0.061 -3.456 0.124
N 0.056 -3.467 -1.336
O 1.870 0.090 1.190
C 2.468 1.336 1.521
H -3.526 2.494 -0.105
H -3.228 4.009 -1.120
H -1.102 3.115 -1.865
H -0.988 0.575 -1.616
H -1.910 0.688 -0.135
H -0.063 1.993 0.913
H 0.848 1.923 -0.575
H 0.918 -2.266 1.700
H 1.865 -2.306 0.213
H 0.541 -4.368 0.480
H -0.944 -3.413 0.563
H -0.358 -2.599 -1.654
H -0.527 -4.216 -1.684
H 2.751 1.895 0.629
H 1.811 1.945 2.140
H 3.362 1.090 2.084

Frequencies (harmonic, cm-1): 29, 42, 63, 75, 91, 111, 148, 180, 206, 229, 279, 298, 314, 346, 427, 476, 525, 586, 605, 676, 796, 814, 873, 898, 931, 937, 952, 996, 1024, 1051, 1082, 1104, 1119, 1132, 1145, 1174, 1178, 1204, 1230, 1246, 1255, 1304, 1320, 1331, 1344, 1385, 1410, 1439, 1461, 1471, 1472, 1487, 1492, 1513, 1514, 1514, 1650, 1695, 1741, 2985, 3023, 3028, 3043, 3058, 3067, 3069, 3075, 3109, 3117, 3135, 3145, 3158, 3235, 3497, 3585
Zero-point energy: 626.4 kJ/mol
Entropy at 298.15 K (vibrations below 60 cm^-1 counted as 60): 488.1 J/(mol K)
Rotational constants (GHz): 1.201, 0.589, 0.416

**C=CCC/C(=N\CCN)OC, C8H16N2O**

27
C=CCC/C(=N\CCN)OC
C -2.675 0.569 3.216
C -1.811 -0.399 2.920
C -0.594 -0.213 2.071
C -0.662 -1.060 0.792
C 0.573 -0.874 -0.039
N 0.765 -0.071 -0.999
C -0.334 0.793 -1.416
C 0.168 1.753 -2.473
N 0.603 0.994 -3.641
O 1.564 -1.682 0.397
C 2.810 -1.548 -0.282
H -3.547 0.381 3.825
H -2.528 1.579 2.856
H -1.990 -1.403 3.293
H -0.485 0.841 1.811
H 0.300 -0.505 2.627
H -0.747 -2.114 1.057
H -1.542 -0.783 0.215
H -0.736 1.360 -0.572
H -1.144 0.196 -1.845
H 0.959 2.371 -2.032
H -0.648 2.415 -2.769
H 1.003 1.609 -4.336
H 1.335 0.359 -3.349
H 2.696 -1.782 -1.338
H 3.188 -0.532 -0.189
H 3.478 -2.254 0.198

Frequencies (harmonic, cm-1): 25, 37, 61, 97, 104, 114, 160, 194, 219, 244, 293, 307, 314, 354, 422, 458, 522, 596, 665, 702, 777, 834, 873, 912, 935, 938, 955, 984, 1020, 1044, 1059, 1082, 1106, 1135, 1148, 1185, 1194, 1227, 1228, 1260, 1276, 1305, 1322, 1342, 1350, 1378, 1396, 1438, 1460, 1474, 1478, 1490, 1491, 1504, 1510, 1513, 1649, 1695, 1732, 2986, 3007, 3037, 3053, 3058, 3068, 3074, 3082, 3124, 3130, 3140, 3148, 3166, 3236, 3500, 3588
Zero-point energy: 627.9 kJ/mol
Entropy at 298.15 K (vibrations below 60 cm^-1 counted as 60): 481.4 J/(mol K)
Rotational constants (GHz): 1.321, 0.582, 0.425

**C#CCC[C@H](C#N)C(C)C, C9H13N**

23
C#CCC[C@H](C#N)C(C)C
C 0.905 3.599 0.999
C 1.015 2.489 1.456
C 1.144 1.122 1.959
C 1.090 0.087 0.833
C -0.245 0.093 0.083
C -1.317 -0.349 0.984
N -2.142 -0.721 1.705
C -0.232 -0.753 -1.204
C 0.061 -2.222 -0.931
C -1.542 -0.592 -1.963
H 0.810 4.584 0.616
H 2.088 1.027 2.495
H 0.348 0.926 2.680
H 1.271 -0.901 1.256
H 1.883 0.292 0.113
H -0.473 1.126 -0.194
H 0.577 -0.340 -1.814
H -0.690 -2.644 -0.261
H 0.034 -2.788 -1.861
H 1.042 -2.369 -0.481
H -2.373 -0.998 -1.386
H -1.753 0.457 -2.171
H -1.501 -1.125 -2.913

Frequencies (harmonic, cm-1): 39, 66, 87, 130, 170, 186, 229, 241, 257, 304, 342, 366, 395, 432, 548, 569, 628, 647, 658, 756, 849, 878, 912, 937, 977, 994, 1026, 1047, 1110, 1124, 1167, 1206, 1220, 1251, 1308, 1332, 1363, 1370, 1388, 1396, 1414, 1431, 1486, 1492, 1496, 1503, 1515, 1519, 2175, 2285, 3033, 3034, 3038, 3047, 3050, 3055, 3094, 3109, 3111, 3113, 3118, 3122, 3462
Zero-point energy: 518.0 kJ/mol
Entropy at 298.15 K (vibrations below 60 cm^-1 counted as 60): 441.6 J/(mol K)
Rotational constants (GHz): 1.913, 0.789, 0.738